# Pair of linked rings of single atoms of Mg and O, Mg12O12, computed

Start (Å):
O 4.27 -0.01 -0.02
O 3.59 2.06 0.04
O 2.08 3.53 0.08
O 0.01 4.23 -0.03
Mg -2.08 3.77 -0.05
Mg -3.58 2.07 -0.06
O -4.17 0.04 -0.01
O -3.61 -2.10 -0.04
Mg -2.20 -3.88 -0.07
Mg 0.03 -4.16 -0.06
Mg 1.99 -3.57 0.02
Mg 3.65 -2.17 0.07
Mg 8.72 0.01 -0.06
Mg 7.88 0.09 2.10
O 6.50 -0.02 3.53
Mg 4.38 -0.09 4.09
O 2.12 -0.07 3.88
O 0.77 0.01 2.13
O 0.30 -0.05 -0.04
Mg 0.63 0.01 -2.13
O 2.17 -0.07 -3.77
Mg 4.37 0.05 -4.09
Mg 6.40 -0.04 -3.53
O 7.91 0.08 -2.06

Relaxed: Mg12O10 and O2
Energy released: 5261 kJ/mol, ±2%

Heated to 2200 K, 1.5 ps at each temperature: Mg12O12

---

# Stick-man of single atoms of N, N18

Start (Å):
N (0.75, 1.18, 0.07); N (-0.70, 1.10, -0.00); N (-1.42, -0.00, 0.01); N (-0.64, -1.18, -0.03); N (0.76, -1.32, 0.05); N (0.01, -2.87, 0.06); N (0.04, -4.29, -0.03); N (-0.06, -5.60, -0.00); N (-3.33, -1.80, -0.05); N (-1.99, -2.20, -0.03); N (2.09, -1.48, -0.03); N (3.28, -0.63, 0.04); N (-2.41, -9.55, 0.13); N (-1.64, -8.40, -0.07); N (-1.00, -7.26, 0.07); N (1.00, -7.22, -0.01); N (1.70, -8.50, 0.05); N (2.51, -9.52, -0.04)

Relaxed: 2 N6 and 3 N2 (nitrogen)
Energy released: 31.5 eV, ±2%

Heated to 2200 K, 1.5 ps at each temperature: 9 N2 (nitrogen)

---

# Stick-man of single atoms of O and Si, Si10O9

Start (Å):
Si 1.83 0.10 -0.00
Si 0.94 1.70 0.03
Si -0.98 1.60 0.00
Si -1.85 -0.08 0.08
Si -0.99 -1.61 -0.01
Si 0.94 -1.61 0.02
O 0.00 -3.88 -0.06
O -0.00 -5.62 0.11
O -0.01 -7.65 0.02
Si -4.59 -1.33 0.05
Si -2.72 -2.26 -0.10
Si 2.45 -3.72 0.04
Si 4.44 -3.79 -0.03
O -3.09 -12.51 0.05
O -2.27 -11.20 0.05
O -1.29 -9.81 -0.06
O 1.28 -9.65 -0.01
O 2.26 -11.20 0.00
O 3.05 -12.59 0.07

Relaxed: Si10O2, 3 O2 and O
Energy released: 3250 kJ/mol, ±2%

---

# Wheel of single atoms of Al, Cl and H, Al9H9Cl8

Start (Å):
H 4.89 1.83 0.08
Al 4.04 3.31 -0.06
Cl 2.76 4.68 -0.03
H 0.93 5.01 0.04
Al -0.89 5.12 0.03
Cl -2.70 4.61 0.03
H -4.00 3.35 -0.03
Al -4.84 1.85 -0.07
Cl -5.30 -0.02 -0.04
H -4.92 -1.72 -0.07
Al -3.98 -3.24 -0.03
Cl -2.74 -4.59 -0.01
H -0.83 -5.04 -0.05
Al 0.84 -5.09 -0.05
Cl 2.56 -4.68 0.03
H 3.96 -3.23 -0.00
Al 4.91 -1.72 0.03
Cl -3.60 0.01 0.02
H -1.82 0.07 -0.06
Al 0.12 -0.06 0.07
Cl 1.73 0.08 0.05
H 3.57 -0.02 0.03
Al 0.07 -3.49 -0.11
Cl -0.09 -1.80 -0.00
H 0.02 1.83 -0.00
Al 0.03 3.55 0.03

Relaxed: Al3H3Cl3, Al3H3Cl2, Al2H2Cl2 and AlHCl
Energy released: 1352 kcal/mol, ±2%

Relaxed positions (Å):
H 2.57 3.10 -0.68
Al 1.82 4.21 -1.89
Cl 0.64 3.43 1.39
H -0.73 5.20 -0.79
Al -1.36 4.39 0.41
Cl -2.31 5.45 1.96
H -2.94 0.86 -0.59
Al -3.47 -0.36 0.53
Cl -5.51 -0.00 0.79
H -0.82 -2.74 0.77
Al -2.27 -2.51 -0.05
Cl -3.15 -4.40 -0.27
H 1.29 -6.21 -0.95
Al 1.66 -4.91 -0.17
Cl 3.29 -5.03 1.15
H 0.95 -1.29 0.66
Al 2.29 -0.29 0.15
Cl -2.31 0.80 2.12
H -0.46 1.16 -0.21
Al 1.27 2.02 -0.28
Cl 2.38 -1.58 -1.71
H 3.45 -0.73 1.11
Al 0.63 -2.60 -0.31
Cl -0.94 -2.07 -1.88
H 0.59 2.79 -1.62
Al -1.86 1.93 0.17

Heated to 2200 K, 1.5 ps at each temperature: Al4H5Cl3, Al3H2Cl3, AlH2, AlCl and Cl